# Computed conformers (isolated molecules, atoms numbered as in the SMILES, hydrogens last, from a machine-learned potential, ±0.1 kcal/mol)

## C#C[C@H]1C[C@@H]1/C=C\CC(C)=O

conformer: shape, relative energy (kcal/mol)
1: C4-C5-C6-C7 -133°; C6-C7-C8-C9 98°; C7-C8-C9-C10 -168°, 0.00
2: C4-C5-C6-C7 -135°; C6-C7-C8-C9 -107°; C7-C8-C9-C10 82°, 0.59
3: C4-C5-C6-C7 -129°; C6-C7-C8-C9 -135°; C7-C8-C9-C10 170°, 0.79
4: C4-C5-C6-C7 52°; C6-C7-C8-C9 -109°; C7-C8-C9-C10 180°, 1.13
5: C4-C5-C6-C7 59°; C6-C7-C8-C9 107°; C7-C8-C9-C10 -79°, 1.22

## C#C[C@H]1C[C@H]1/C=C/OC(F)(F)F

1: C4-C5-C6-C7 -29°; C6-C7-O8-C9 175°; C7-O8-C9-F10 60°, 0.00
2: C4-C5-C6-C7 -29°; C6-C7-O8-C9 162°; C7-O8-C9-F10 179°, 0.05
3: C4-C5-C6-C7 115°; C6-C7-O8-C9 -175°; C7-O8-C9-F10 61°, 0.58
4: C4-C5-C6-C7 -31°; C6-C7-O8-C9 0°; C7-O8-C9-F10 -61°, 1.20

## C#C[C@H]1C[C@H]1/C=C\OC(F)(F)F

1: C4-C5-C6-C7 -143°; C6-C7-O8-C9 164°; C7-O8-C9-F10 -180°, 0.00
2: C4-C5-C6-C7 -62°; C6-C7-O8-C9 168°; C7-O8-C9-F10 -180°, 1.76
3: C4-C5-C6-C7 146°; C6-C7-O8-C9 -163°; C7-O8-C9-F10 -60°, 2.05
4: C4-C5-C6-C7 -123°; C6-C7-O8-C9 22°; C7-O8-C9-F10 -82°, 4.99
5: C4-C5-C6-C7 -153°; C6-C7-O8-C9 -26°; C7-O8-C9-F10 -39°, 5.22

## C#C[C@H]1C[C@@H]1/C=C/OC(F)(F)F

1: C4-C5-C6-C7 25°; C6-C7-O8-C9 -160°; C7-O8-C9-F10 -178°, 0.00
2: C4-C5-C6-C7 -102°; C6-C7-O8-C9 -171°; C7-O8-C9-F10 -180°, 0.26
3: C4-C5-C6-C7 27°; C6-C7-O8-C9 0°; C7-O8-C9-F10 180°, 1.17
4: C4-C5-C6-C7 -103°; C6-C7-O8-C9 1°; C7-O8-C9-F10 -61°, 1.52